Reaction energies, calculated (gas phase, 298.15 K, ±0.02 eV):

reaction                                                                    type                                heat of reaction (eV)  Gibbs energy of reaction (eV)
CN(C)C(C)(N)O + methane (C) ⇌ ethane (CC) + CN(C)C(N)O                      exchange of groups with methane     0.277                  0.224
CN(C)C(C)(N)O + chlorine (ClCl) ⇌ CN(C)C(N)(O)CCl + hydrogen chloride (Cl)  chlorination of a saturated carbon  -1.178                 -1.146
CN(C)C(C)(N)O + chlorine (ClCl) ⇌ CN(CCl)C(C)(N)O + hydrogen chloride (Cl)  chlorination of a saturated carbon  -1.451                 -1.424
CN(C)C(C)(N)O ⇌ C=C(N)N(C)C + water (O)                                     loss of water                       0.562                  0.062